Computed positions (Å), displacements from the relaxed shape (Å), forces (eV/Å, ±0.009) and work on the way back, half of force times distance (eV), distorted molecules. Atoms in the order of the SMILES, hydrogens last

**C=CC/C(=N/O)c1ccc(Cl)cc1**

| atom | x (Å) | y (Å) | z (Å) | dx (Å) | dy (Å) | dz (Å) | Fx (eV/Å) | Fy (eV/Å) | Fz (eV/Å) | work (eV) |
| --- | --- | --- | --- | --- | --- | --- | --- | --- | --- | --- |
| C1 | -0.61 | 2.90 | -0.48 | 0.19 | -0.06 | -0.11 | -4.59 | 0.83 | 1.39 | 0.54 |
| C2 | -0.57 | 1.94 | -1.53 | -0.06 | -0.15 | -0.21 | 11.20 | 9.48 | 17.33 | 2.87 |
| C3 | 0.63 | 1.42 | -1.51 | -0.19 | 0.02 | -0.05 | 9.10 | -4.67 | 3.47 | 1.00 |
| C4 | 0.72 | -0.06 | -1.18 | 0.03 | 0.03 | 0.11 | 1.15 | -0.11 | -6.13 | 0.32 |
| N5 | 1.06 | -0.80 | -2.32 | 0.11 | -0.02 | 0.01 | -2.17 | 3.16 | 5.27 | 0.12 |
| O6 | 0.74 | -2.12 | -2.05 | -0.08 | 0.04 | 0.06 | 3.33 | -2.35 | -5.63 | 0.35 |
| C7 | 0.22 | -0.51 | 0.09 | -0.05 | 0.11 | 0.06 | -0.79 | -1.29 | -9.59 | 0.34 |
| C8 | 0.80 | -0.10 | 1.09 | -0.07 | 0.05 | -0.11 | 5.66 | 3.41 | 12.48 | 0.80 |
| C9 | 0.49 | -0.60 | 2.39 | 0.02 | 0.00 | -0.06 | -0.80 | 0.13 | 2.25 | 0.08 |
| C10 | -0.47 | -1.54 | 2.69 | 0.10 | -0.03 | 0.16 | -0.40 | 1.58 | -13.48 | 1.12 |
| Cl11 | -1.05 | -2.04 | 3.98 | 0.05 | 0.03 | -0.10 | -2.88 | -2.86 | 8.66 | 0.55 |
| C12 | -1.32 | -2.01 | 1.34 | -0.12 | -0.02 | -0.04 | 6.95 | 4.14 | -0.21 | 0.45 |
| C13 | -0.67 | -1.47 | 0.03 | 0.10 | 0.08 | -0.11 | -9.34 | -7.20 | 3.89 | 0.97 |
| H14 | -1.66 | 3.39 | -0.13 | 0.12 | -0.04 | 0.18 | 1.98 | -1.02 | -1.69 | 0.01 |
| H15 | 0.01 | 3.29 | 0.44 | 0.08 | 0.05 | 0.06 | 0.06 | -1.67 | -2.53 | 0.12 |
| H16 | -1.22 | 1.88 | -2.01 | 0.04 | 0.06 | 0.05 | -16.99 | -2.21 | -12.73 | 0.72 |
| H17 | 1.30 | 1.51 | -2.22 | 0.06 | -0.07 | 0.23 | 2.21 | 0.17 | -5.36 | 0.56 |
| H18 | 1.46 | 1.93 | -0.85 | -0.05 | 0.12 | -0.13 | -2.15 | -0.46 | 0.30 | -0.01 |
| H19 | 1.25 | -2.44 | -3.04 | 0.17 | 0.08 | -0.08 | -2.43 | 0.32 | 4.48 | 0.37 |
| H20 | 1.67 | 0.57 | 1.30 | -0.01 | 0.00 | 0.17 | -0.98 | -0.17 | -1.77 | 0.15 |
| H21 | 0.81 | -0.15 | 3.36 | -0.14 | 0.09 | 0.01 | 0.78 | 0.05 | -1.24 | 0.06 |
| H22 | -2.01 | -2.78 | 1.49 | 0.00 | -0.08 | 0.02 | -1.08 | -0.94 | -0.26 | -0.03 |
| H23 | -1.33 | -1.95 | -0.82 | -0.08 | -0.03 | -0.07 | 2.17 | 1.69 | 1.10 | 0.15 |

Sum of the work: 11.60 eV. Energy above the relaxed shape: 11.24 eV

**O=C(O)C[C@@H](O)CC(=O)Cc1ccccc1**

| atom | x (Å) | y (Å) | z (Å) | dx (Å) | dy (Å) | dz (Å) | Fx (eV/Å) | Fy (eV/Å) | Fz (eV/Å) | work (eV) |
| --- | --- | --- | --- | --- | --- | --- | --- | --- | --- | --- |
| O1 | 3.86 | -1.94 | 1.49 | 0.00 | -0.01 | 0.00 | -0.26 | 1.94 | -2.13 | 0.01 |
| C2 | 3.74 | -1.09 | 0.59 | 0.00 | 0.03 | -0.02 | 0.79 | -2.97 | 1.96 | 0.06 |
| O3 | 4.19 | -1.34 | -0.65 | 0.00 | 0.01 | -0.02 | -0.03 | -0.14 | 0.51 | 0.01 |
| C4 | 3.10 | 0.22 | 0.83 | 0.02 | -0.02 | 0.00 | -0.87 | 0.67 | 0.82 | 0.02 |
| C5 | 2.12 | 0.63 | -0.27 | 0.02 | -0.01 | -0.01 | -0.61 | -0.87 | 0.84 | 0.01 |
| O6 | 2.86 | 0.78 | -1.45 | 0.00 | -0.03 | 0.01 | -0.20 | 0.34 | -1.42 | 0.01 |
| C7 | 0.97 | -0.38 | -0.40 | -0.02 | 0.00 | 0.05 | 2.36 | -0.08 | -3.77 | 0.12 |
| C8 | 0.03 | 0.01 | -1.54 | 0.02 | 0.02 | -0.01 | -0.92 | -1.08 | 1.21 | 0.03 |
| O9 | 0.29 | 0.84 | -2.36 | 0.01 | 0.02 | 0.02 | 0.41 | 0.71 | -0.69 | 0.00 |
| C10 | -1.32 | -0.72 | -1.53 | 0.01 | -0.01 | -0.01 | -0.09 | 1.81 | 0.23 | 0.01 |
| C11 | -2.14 | -0.21 | -0.35 | 0.01 | 0.00 | 0.00 | 0.04 | 0.68 | -0.96 | 0.00 |
| C12 | -2.43 | -1.04 | 0.71 | 0.01 | 0.00 | -0.02 | -0.02 | -0.78 | 0.61 | 0.01 |
| C13 | -3.16 | -0.56 | 1.78 | 0.00 | 0.00 | -0.04 | -0.87 | 0.95 | 0.54 | 0.01 |
| C14 | -3.61 | 0.79 | 1.79 | -0.01 | 0.03 | -0.04 | 0.08 | -2.94 | 2.11 | 0.09 |
| C15 | -3.31 | 1.57 | 0.74 | 0.01 | -0.03 | -0.01 | -0.75 | 2.16 | -0.14 | 0.04 |
| C16 | -2.62 | 1.13 | -0.33 | -0.03 | 0.01 | 0.00 | 1.70 | -1.57 | -1.33 | 0.03 |
| H17 | 3.93 | -0.60 | -1.22 | 0.00 | 0.01 | -0.02 | -0.05 | 0.21 | -0.24 | 0.00 |
| H18 | 2.61 | 0.20 | 1.84 | 0.03 | -0.01 | 0.04 | 0.28 | -0.09 | -0.95 | 0.01 |
| H19 | 3.86 | 0.98 | 0.87 | -0.01 | -0.01 | 0.00 | 0.43 | 0.25 | -0.01 | 0.00 |
| H20 | 1.68 | 1.56 | 0.00 | 0.03 | -0.04 | -0.01 | -0.30 | 0.87 | 0.28 | 0.02 |
| H21 | 2.20 | 1.03 | -2.14 | -0.01 | 0.02 | 0.01 | 0.59 | -0.24 | 0.57 | 0.00 |
| H22 | 0.49 | -0.50 | 0.48 | 0.04 | 0.02 | -0.01 | -1.63 | -0.41 | 2.63 | 0.05 |
| H23 | 1.40 | -1.37 | -0.72 | -0.02 | -0.01 | -0.01 | -0.38 | 0.70 | 0.40 | 0.00 |
| H24 | -1.84 | -0.51 | -2.46 | -0.02 | -0.01 | 0.00 | 0.13 | -0.10 | -0.03 | 0.00 |
| H25 | -1.14 | -1.76 | -1.40 | 0.03 | 0.02 | 0.03 | 0.13 | -1.27 | 0.05 | 0.01 |
| H26 | -2.11 | -2.09 | 0.74 | -0.01 | -0.03 | 0.02 | -0.04 | 0.51 | -0.22 | 0.01 |
| H27 | -3.43 | -1.22 | 2.61 | -0.05 | -0.01 | -0.04 | 0.21 | 0.17 | -0.20 | 0.00 |
| H28 | -4.15 | 1.14 | 2.68 | 0.01 | 0.00 | 0.01 | 0.13 | 0.07 | -0.54 | 0.00 |
| H29 | -3.67 | 2.58 | 0.79 | -0.01 | -0.04 | 0.03 | 0.01 | 0.47 | -0.25 | 0.01 |
| H30 | -2.32 | 1.77 | -1.16 | 0.05 | 0.00 | 0.00 | -0.27 | 0.03 | 0.12 | 0.01 |

Sum of the work: 0.57 eV. Energy above the relaxed shape: 0.54 eV

**C=CO[C@@H](/C=C/CC#N)OC(F)(F)F**

| atom | x (Å) | y (Å) | z (Å) | dx (Å) | dy (Å) | dz (Å) | Fx (eV/Å) | Fy (eV/Å) | Fz (eV/Å) | work (eV) |
| --- | --- | --- | --- | --- | --- | --- | --- | --- | --- | --- |
| C1 | 2.70 | 1.82 | 1.12 | 0.00 | 0.00 | 0.00 | 0.11 | 1.31 | 4.03 | 0.00 |
| C2 | 1.77 | 0.99 | 0.69 | 0.00 | 0.00 | 0.00 | -0.08 | 0.10 | 0.48 | 0.00 |
| O3 | 0.80 | 0.52 | 1.55 | 0.00 | 0.00 | 0.00 | -0.03 | -0.04 | -0.04 | 0.00 |
| C4 | -0.16 | -0.32 | 0.99 | 0.00 | 0.00 | 0.00 | 0.01 | 0.01 | 0.00 | 0.00 |
| C5 | -0.89 | 0.33 | -0.15 | 0.00 | 0.00 | 0.00 | -0.01 | 0.00 | -0.02 | 0.00 |
| C6 | -1.14 | -0.26 | -1.31 | 0.00 | 0.00 | 0.00 | 0.01 | 0.01 | 0.02 | 0.00 |
| C7 | -1.90 | 0.38 | -2.45 | 0.00 | 0.00 | 0.00 | 0.00 | -0.02 | 0.00 | 0.00 |
| C8 | -2.36 | 1.73 | -2.15 | 0.00 | 0.00 | 0.00 | -0.01 | 0.03 | 0.01 | 0.00 |
| N9 | -2.71 | 2.80 | -1.89 | 0.00 | 0.00 | 0.00 | 0.00 | -0.01 | 0.00 | 0.00 |
| O10 | 0.43 | -1.53 | 0.50 | 0.00 | 0.00 | 0.00 | -0.01 | 0.01 | -0.01 | 0.00 |
| C11 | 0.58 | -2.52 | 1.40 | 0.00 | 0.00 | 0.00 | 0.02 | -0.04 | 0.02 | 0.00 |
| F12 | 1.13 | -3.54 | 0.78 | 0.00 | 0.00 | 0.00 | 0.00 | 0.01 | 0.00 | 0.00 |
| F13 | -0.59 | -2.91 | 1.92 | 0.00 | 0.00 | 0.00 | 0.01 | 0.01 | -0.01 | 0.00 |
| F14 | 1.36 | -2.17 | 2.42 | 0.00 | 0.00 | 0.00 | -0.01 | 0.00 | -0.01 | 0.00 |
| H15 | 2.74 | 2.26 | 2.45 | 0.01 | 0.10 | 0.31 | -0.16 | -1.53 | -4.63 | 0.79 |
| H16 | 3.45 | 2.17 | 0.43 | 0.00 | 0.00 | 0.00 | 0.11 | 0.14 | 0.19 | 0.00 |
| H17 | 1.71 | 0.62 | -0.32 | 0.00 | 0.00 | 0.00 | 0.06 | 0.03 | -0.04 | 0.00 |
| H18 | -0.84 | -0.55 | 1.80 | 0.00 | 0.00 | 0.00 | 0.00 | 0.00 | 0.00 | 0.00 |
| H19 | -1.23 | 1.34 | 0.06 | 0.00 | 0.00 | 0.00 | 0.00 | 0.00 | 0.01 | 0.00 |
| H20 | -0.79 | -1.26 | -1.50 | 0.00 | 0.00 | 0.00 | 0.00 | -0.01 | 0.00 | 0.00 |
| H21 | -1.28 | 0.41 | -3.34 | 0.00 | 0.00 | 0.00 | 0.01 | 0.00 | -0.01 | 0.00 |
| H22 | -2.77 | -0.23 | -2.70 | 0.00 | 0.00 | 0.00 | -0.01 | 0.00 | 0.00 | 0.00 |

Sum of the work: 0.79 eV. Energy above the relaxed shape: 1.06 eV